## Bond strengths (calculated, gas phase, 298.15 K, from a machine-learned potential, ±2 kJ/mol)

### CCOC1CCC(NC)C1F

{"bond": "C-C", "radicals_formed": "[CH3] + [CH2]OC1CCC(NC)C1F", "bond_dissociation_enthalpy_kj_per_mol": 365.9}
{"bond": "C-O", "radicals_formed": "[CH2]C + CNC1CCC([O])C1F", "bond_dissociation_enthalpy_kj_per_mol": 358.4}
{"bond": "C-O", "radicals_formed": "CC[O] + CNC1CC[CH]C1F", "bond_dissociation_enthalpy_kj_per_mol": 354.1}
{"bond": "C-N", "radicals_formed": "CCOC1CC[CH]C1F + C[NH]", "bond_dissociation_enthalpy_kj_per_mol": 343.9}
{"bond": "C-N", "radicals_formed": "CCOC1CCC([NH])C1F + [CH3]", "bond_dissociation_enthalpy_kj_per_mol": 344.9}
{"bond": "C-F", "radicals_formed": "CCOC1[CH]C(NC)CC1 + [F]", "bond_dissociation_enthalpy_kj_per_mol": 475.3}
{"bond": "C-H", "radicals_formed": "[CH2]COC1CCC(NC)C1F + [H]", "bond_dissociation_enthalpy_kj_per_mol": 428.9}
{"bond": "C-H", "radicals_formed": "C[CH]OC1CCC(NC)C1F + [H]", "bond_dissociation_enthalpy_kj_per_mol": 396.4}
{"bond": "C-H", "radicals_formed": "CCO[C]1CCC(NC)C1F + [H]", "bond_dissociation_enthalpy_kj_per_mol": 384.4}
{"bond": "C-H", "radicals_formed": "CCOC1[CH]CC(NC)C1F + [H]", "bond_dissociation_enthalpy_kj_per_mol": 411.1}
{"bond": "C-H", "radicals_formed": "CCOC1C[CH]C(NC)C1F + [H]", "bond_dissociation_enthalpy_kj_per_mol": 413.6}
{"bond": "C-H", "radicals_formed": "CCOC1CC[C](NC)C1F + [H]", "bond_dissociation_enthalpy_kj_per_mol": 371.9}
{"bond": "N-H", "radicals_formed": "CCOC1CCC([N]C)C1F + [H]", "bond_dissociation_enthalpy_kj_per_mol": 401.3}
{"bond": "C-H", "radicals_formed": "[CH2]NC1CCC(OCC)C1F + [H]", "bond_dissociation_enthalpy_kj_per_mol": 388.2}
{"bond": "C-H", "radicals_formed": "CCOC1CCC(NC)[C]1F + [H]", "bond_dissociation_enthalpy_kj_per_mol": 413.8}

### CCOC1CCC(O)N1

{"bond": "C-C", "radicals_formed": "[CH3] + [CH2]OC1CCC(O)N1", "bond_dissociation_enthalpy_kj_per_mol": 364.8}
{"bond": "C-O", "radicals_formed": "[CH2]C + [O]C1CCC(O)N1", "bond_dissociation_enthalpy_kj_per_mol": 357.8}
{"bond": "C-O", "radicals_formed": "CC[O] + OC1CC[CH]N1", "bond_dissociation_enthalpy_kj_per_mol": 359.5}
{"bond": "C-O", "radicals_formed": "CCOC1CC[CH]N1 + [OH]", "bond_dissociation_enthalpy_kj_per_mol": 399.9}
{"bond": "C-H", "radicals_formed": "[CH2]COC1CCC(O)N1 + [H]", "bond_dissociation_enthalpy_kj_per_mol": 430.0}
{"bond": "C-H", "radicals_formed": "C[CH]OC1CCC(O)N1 + [H]", "bond_dissociation_enthalpy_kj_per_mol": 397.3}
{"bond": "C-H", "radicals_formed": "CCO[C]1CCC(O)N1 + [H]", "bond_dissociation_enthalpy_kj_per_mol": 405.6}
{"bond": "C-H", "radicals_formed": "CCOC1[CH]CC(O)N1 + [H]", "bond_dissociation_enthalpy_kj_per_mol": 413.1}
{"bond": "C-H", "radicals_formed": "CCOC1C[CH]C(O)N1 + [H]", "bond_dissociation_enthalpy_kj_per_mol": 411.9}
{"bond": "C-H", "radicals_formed": "CCOC1CC[C](O)N1 + [H]", "bond_dissociation_enthalpy_kj_per_mol": 402.5}
{"bond": "O-H", "radicals_formed": "CCOC1CCC([O])N1 + [H]", "bond_dissociation_enthalpy_kj_per_mol": 447.2}
{"bond": "N-H", "radicals_formed": "CCOC1CCC(O)[N]1 + [H]", "bond_dissociation_enthalpy_kj_per_mol": 428.0}

### CCOC1CCC(OC(=O)c2cncnc2NC)C1

{"bond": "C-C", "radicals_formed": "[CH3] + [CH2]OC1CCC(OC(=O)c2cncnc2NC)C1", "bond_dissociation_enthalpy_kj_per_mol": 364.6}
{"bond": "C-O", "radicals_formed": "[CH2]C + CNc1ncncc1C(=O)OC1CCC([O])C1", "bond_dissociation_enthalpy_kj_per_mol": 359.4}
{"bond": "C-O", "radicals_formed": "CC[O] + CNc1ncncc1C(=O)OC1C[CH]CC1", "bond_dissociation_enthalpy_kj_per_mol": 354.0}
{"bond": "C-O", "radicals_formed": "CCOC1C[CH]CC1 + CNc1ncncc1C([O])=O", "bond_dissociation_enthalpy_kj_per_mol": 384.4}
{"bond": "C-O", "radicals_formed": "CCOC1CCC([O])C1 + CNc1ncncc1[C]=O", "bond_dissociation_enthalpy_kj_per_mol": 420.6}
{"bond": "C-C", "radicals_formed": "CCOC1CCC(O[C]=O)C1 + CNc1[c]cncn1", "bond_dissociation_enthalpy_kj_per_mol": 467.7}
{"bond": "C-N", "radicals_formed": "CCOC1CCC(OC(=O)c2[c]ncnc2)C1 + C[NH]", "bond_dissociation_enthalpy_kj_per_mol": 462.2}
{"bond": "C-N", "radicals_formed": "CCOC1CCC(OC(=O)c2cncnc2[NH])C1 + [CH3]", "bond_dissociation_enthalpy_kj_per_mol": 384.0}
{"bond": "C-H", "radicals_formed": "[CH2]COC1CCC(OC(=O)c2cncnc2NC)C1 + [H]", "bond_dissociation_enthalpy_kj_per_mol": 428.9}
{"bond": "C-H", "radicals_formed": "C[CH]OC1CCC(OC(=O)c2cncnc2NC)C1 + [H]", "bond_dissociation_enthalpy_kj_per_mol": 394.4}
{"bond": "C-H", "radicals_formed": "CCO[C]1CCC(OC(=O)c2cncnc2NC)C1 + [H]", "bond_dissociation_enthalpy_kj_per_mol": 398.3}
{"bond": "C-H", "radicals_formed": "CCOC1[CH]CC(OC(=O)c2cncnc2NC)C1 + [H]", "bond_dissociation_enthalpy_kj_per_mol": 411.7}
{"bond": "C-H", "radicals_formed": "CCOC1C[CH]C(OC(=O)c2cncnc2NC)C1 + [H]", "bond_dissociation_enthalpy_kj_per_mol": 410.9}
{"bond": "C-H", "radicals_formed": "CCOC1CC[C](OC(=O)c2cncnc2NC)C1 + [H]", "bond_dissociation_enthalpy_kj_per_mol": 412.2}
{"bond": "C-H", "radicals_formed": "CCOC1CCC(OC(=O)c2[c]ncnc2NC)C1 + [H]", "bond_dissociation_enthalpy_kj_per_mol": 449.5}
{"bond": "C-H", "radicals_formed": "CCOC1CCC(OC(=O)c2cn[c]nc2NC)C1 + [H]", "bond_dissociation_enthalpy_kj_per_mol": 451.3}
{"bond": "N-H", "radicals_formed": "CCOC1CCC(OC(=O)c2cncnc2[N]C)C1 + [H]", "bond_dissociation_enthalpy_kj_per_mol": 442.5}
{"bond": "C-H", "radicals_formed": "[CH2]Nc1ncncc1C(=O)OC1CCC(OCC)C1 + [H]", "bond_dissociation_enthalpy_kj_per_mol": 385.7}
{"bond": "C-H", "radicals_formed": "CCOC1[CH]C(OC(=O)c2cncnc2NC)CC1 + [H]", "bond_dissociation_enthalpy_kj_per_mol": 414.8}

### CCOC1CCC(OC)N1

{"bond": "C-C", "radicals_formed": "[CH3] + [CH2]OC1CCC(OC)N1", "bond_dissociation_enthalpy_kj_per_mol": 361.6}
{"bond": "C-O", "radicals_formed": "[CH2]C + COC1CCC([O])N1", "bond_dissociation_enthalpy_kj_per_mol": 356.8}
{"bond": "C-O", "radicals_formed": "CC[O] + COC1CC[CH]N1", "bond_dissociation_enthalpy_kj_per_mol": 357.3}
{"bond": "C-O", "radicals_formed": "CCOC1CC[CH]N1 + C[O]", "bond_dissociation_enthalpy_kj_per_mol": 355.0}
{"bond": "C-O", "radicals_formed": "CCOC1CCC([O])N1 + [CH3]", "bond_dissociation_enthalpy_kj_per_mol": 348.4}
{"bond": "C-H", "radicals_formed": "[CH2]COC1CCC(OC)N1 + [H]", "bond_dissociation_enthalpy_kj_per_mol": 429.3}
{"bond": "C-H", "radicals_formed": "C[CH]OC1CCC(OC)N1 + [H]", "bond_dissociation_enthalpy_kj_per_mol": 398.4}
{"bond": "C-H", "radicals_formed": "CCO[C]1CCC(OC)N1 + [H]", "bond_dissociation_enthalpy_kj_per_mol": 396.4}
{"bond": "C-H", "radicals_formed": "CCOC1[CH]CC(OC)N1 + [H]", "bond_dissociation_enthalpy_kj_per_mol": 417.5}
{"bond": "C-H", "radicals_formed": "CCOC1C[CH]C(OC)N1 + [H]", "bond_dissociation_enthalpy_kj_per_mol": 416.7}
{"bond": "C-H", "radicals_formed": "CCOC1CC[C](OC)N1 + [H]", "bond_dissociation_enthalpy_kj_per_mol": 393.8}
{"bond": "C-H", "radicals_formed": "[CH2]OC1CCC(OCC)N1 + [H]", "bond_dissociation_enthalpy_kj_per_mol": 404.4}
{"bond": "N-H", "radicals_formed": "CCOC1CCC(OC)[N]1 + [H]", "bond_dissociation_enthalpy_kj_per_mol": 417.0}

### CCOC1CCC(S(=O)(=O)CC(=O)O)C1

{"bond": "C-C", "radicals_formed": "[CH3] + [CH2]OC1CCC(S(=O)(=O)CC(=O)O)C1", "bond_dissociation_enthalpy_kj_per_mol": 364.2}
{"bond": "C-O", "radicals_formed": "[CH2]C + [O]C1CCC(S(=O)(=O)CC(=O)O)C1", "bond_dissociation_enthalpy_kj_per_mol": 362.4}
{"bond": "C-O", "radicals_formed": "CC[O] + O=C(O)CS(=O)(=O)C1C[CH]CC1", "bond_dissociation_enthalpy_kj_per_mol": 359.6}
{"bond": "C-S", "radicals_formed": "CCOC1C[CH]CC1 + O=C(O)C[S](=O)=O", "bond_dissociation_enthalpy_kj_per_mol": 308.4}
{"bond": "C-S", "radicals_formed": "CCOC1CCC([S](=O)=O)C1 + [CH2]C(=O)O", "bond_dissociation_enthalpy_kj_per_mol": 268.7}
{"bond": "C-C", "radicals_formed": "[CH2]S(=O)(=O)C1CCC(OCC)C1 + O=[C]O", "bond_dissociation_enthalpy_kj_per_mol": 386.4}
{"bond": "C-O", "radicals_formed": "CCOC1CCC(S(=O)(=O)C[C]=O)C1 + [OH]", "bond_dissociation_enthalpy_kj_per_mol": 461.0}
{"bond": "C-H", "radicals_formed": "[CH2]COC1CCC(S(=O)(=O)CC(=O)O)C1 + [H]", "bond_dissociation_enthalpy_kj_per_mol": 429.7}
{"bond": "C-H", "radicals_formed": "C[CH]OC1CCC(S(=O)(=O)CC(=O)O)C1 + [H]", "bond_dissociation_enthalpy_kj_per_mol": 397.6}
{"bond": "C-H", "radicals_formed": "CCO[C]1CCC(S(=O)(=O)CC(=O)O)C1 + [H]", "bond_dissociation_enthalpy_kj_per_mol": 399.5}
{"bond": "C-H", "radicals_formed": "CCOC1[CH]CC(S(=O)(=O)CC(=O)O)C1 + [H]", "bond_dissociation_enthalpy_kj_per_mol": 414.4}
{"bond": "C-H", "radicals_formed": "CCOC1C[CH]C(S(=O)(=O)CC(=O)O)C1 + [H]", "bond_dissociation_enthalpy_kj_per_mol": 409.9}
{"bond": "C-H", "radicals_formed": "CCOC1CC[C](S(=O)(=O)CC(=O)O)C1 + [H]", "bond_dissociation_enthalpy_kj_per_mol": 399.9}
{"bond": "C-H", "radicals_formed": "CCOC1CCC(S(=O)(=O)[CH]C(=O)O)C1 + [H]", "bond_dissociation_enthalpy_kj_per_mol": 417.0}
{"bond": "O-H", "radicals_formed": "CCOC1CCC(S(=O)(=O)CC([O])=O)C1 + [H]", "bond_dissociation_enthalpy_kj_per_mol": 465.3}
{"bond": "C-H", "radicals_formed": "CCOC1[CH]C(S(=O)(=O)CC(=O)O)CC1 + [H]", "bond_dissociation_enthalpy_kj_per_mol": 409.4}

### CCOC1CCC1

{"bond": "C-C", "radicals_formed": "[CH3] + [CH2]OC1CCC1", "bond_dissociation_enthalpy_kj_per_mol": 365.2}
{"bond": "C-O", "radicals_formed": "[CH2]C + [O]C1CCC1", "bond_dissociation_enthalpy_kj_per_mol": 353.1}
{"bond": "C-O", "radicals_formed": "CC[O] + [CH]1CCC1", "bond_dissociation_enthalpy_kj_per_mol": 373.7}
{"bond": "C-H", "radicals_formed": "[CH2]COC1CCC1 + [H]", "bond_dissociation_enthalpy_kj_per_mol": 428.9}
{"bond": "C-H", "radicals_formed": "C[CH]OC1CCC1 + [H]", "bond_dissociation_enthalpy_kj_per_mol": 397.7}
{"bond": "C-H", "radicals_formed": "CCO[C]1CCC1 + [H]", "bond_dissociation_enthalpy_kj_per_mol": 401.3}
{"bond": "C-H", "radicals_formed": "CCOC1[CH]CC1 + [H]", "bond_dissociation_enthalpy_kj_per_mol": 424.7}
{"bond": "C-H", "radicals_formed": "CCOC1C[CH]C1 + [H]", "bond_dissociation_enthalpy_kj_per_mol": 420.3}